**Reaction energies (computed, gas phase, 298.15 K, from a machine-learned potential, ±0.6 kcal/mol)**

reaction: ΔH (kcal/mol)
CN(CF)C(=O)CC=O + NO (hydroxylamine) ⇌ CN(CF)C(=O)CC=NO + O (water): -14.0
CN(CF)C(=O)CC=O + [H][H] (hydrogen) ⇌ CN(CF)C(=O)CCO: -21.6